# Dissociation curves of C=C=CCSC and thiophene, c1ccsc1, C···S (computed, gas phase, molecules kept rigid in the shapes that they have in contact, zero with the same shapes far apart, from a machine-learned potential, ±0.4 kJ/mol)

distance (Å)	energy (kJ/mol)
3.28	-9
3.48	-15
3.68	-17
3.88	-16
4.08	-14
4.38	-11
4.68	-8
5.18	-5
5.68	-3
6.68	-1
7.68	-1
9.68	0